## Bond dissociation enthalpies, calculated (gas phase, 298.15 K, ±0.4 kcal/mol)

### tert-butyloxirane (CC(C)(C)C1CO1)

bond,radicals formed,bond dissociation enthalpy (kcal/mol)
C-C,methyl radical ([CH3]) + C[C](C)C1CO1,85.2
C-C,tert-butyl radical (C[C](C)C) + [CH]1CO1,93.6
C-H,[CH2]C(C)(C)C1CO1 + hydrogen atom ([H]),102.0
C-H,CC(C)(C)[C]1CO1 + hydrogen atom ([H]),102.3
C-H,CC(C)(C)C1[CH]O1 + hydrogen atom ([H]),103.3

### methyloxirane (CC1CO1)

bond,radicals formed,bond dissociation enthalpy (kcal/mol)
C-C,methyl radical ([CH3]) + [CH]1CO1,96.7
C-H,[CH2]C1CO1 + hydrogen atom ([H]),99.7
C-H,C[C]1CO1 + hydrogen atom ([H]),102.4
C-H,CC1[CH]O1 + hydrogen atom ([H]),103.6

### dimethylaminooxirane (CN(C)C1CO1)

bond,radicals formed,bond dissociation enthalpy (kcal/mol)
C-N,methyl radical ([CH3]) + C[N]C1CO1,78.4
C-N,C[N]C + [CH]1CO1,88.3
C-H,[CH2]N(C)C1CO1 + hydrogen atom ([H]),93.0
C-H,CN(C)[C]1CO1 + hydrogen atom ([H]),98.3
C-H,CN(C)C1[CH]O1 + hydrogen atom ([H]),100.5

### methoxyoxirane (COC1CO1)

bond,radicals formed,bond dissociation enthalpy (kcal/mol)
C-O,methyl radical ([CH3]) + [O]C1CO1,76.9
C-O,methoxy radical (C[O]) + [CH]1CO1,96.5
C-H,[CH2]OC1CO1 + hydrogen atom ([H]),98.0
C-H,CO[C]1CO1 + hydrogen atom ([H]),102.7
C-H,COC1[CH]O1 + hydrogen atom ([H]),103.4